Calculated reaction enthalpies from bond strengths (isolated molecules, 298.15 K, bond dissociation enthalpies in kJ/mol, ±2 kJ/mol)

C=CCC(C)CN(C)C + C (methane) → C=CCC(C)CC + CNC (dimethylamine)
Broken: C-N in C=CCC(C)CN(C)C 333, C-H in C (methane) 438
Formed: C-C in C=CCC(C)CC 373, N-H in CNC (dimethylamine) 393
ΔH = 771 - 766 = 5 kJ/mol

COC(=O)NC[N+](=O)[O-] + S (hydrogen sulfide) → COC(=O)NS + C[N+](=O)[O-] (nitromethane)
Broken: N-C in COC(=O)NC[N+](=O)[O-] 408, S-H in S (hydrogen sulfide) 380
Formed: N-S in COC(=O)NS 300, C-H in C[N+](=O)[O-] (nitromethane) 423
ΔH = 788 - 723 = 65 kJ/mol